Conformers, calculated (isolated molecules, atoms numbered as in the SMILES, hydrogens last, ±0.1 kcal/mol)

CO/C(CC(C)=O)=N/Cc1ccc(C#N)cc1:

| conformer | shape | energy above the lowest (kcal/mol) |
| --- | --- | --- |
| 1 | C1-O2-C3-C4 -178°; O2-C3-C4-C5 109°; C3-C4-C5-C6 -47°; C3-N8-C9-C10 103°; N8-C9-C10-C11 -134° | 0.00 |
| 2 | C1-O2-C3-C4 -176°; O2-C3-C4-C5 93°; C3-C4-C5-C6 -168°; C3-N8-C9-C10 131°; N8-C9-C10-C11 -53° | 1.19 |
| 3 | C1-O2-C3-C4 178°; O2-C3-C4-C5 -100°; C3-C4-C5-C6 58°; C3-N8-C9-C10 84°; N8-C9-C10-C11 44° | 1.19 |
| 4 | C1-O2-C3-C4 -178°; O2-C3-C4-C5 95°; C3-C4-C5-C6 -77°; C3-N8-C9-C10 -179°; N8-C9-C10-C11 23° | 1.35 |

CO/C(CC(C)=O)=N\Cc1ccc(C#N)cc1:

| conformer | shape | energy above the lowest (kcal/mol) |
| --- | --- | --- |
| 1 | C1-O2-C3-C4 10°; O2-C3-C4-C5 82°; C3-C4-C5-C6 81°; C3-N8-C9-C10 180°; N8-C9-C10-C11 3° | 0.00 |
| 2 | C1-O2-C3-C4 12°; O2-C3-C4-C5 80°; C3-C4-C5-C6 79°; C3-N8-C9-C10 175°; N8-C9-C10-C11 169° | 0.00 |
| 3 | C1-O2-C3-C4 17°; O2-C3-C4-C5 73°; C3-C4-C5-C6 53°; C3-N8-C9-C10 -83°; N8-C9-C10-C11 111° | 0.04 |
| 4 | C1-O2-C3-C4 18°; O2-C3-C4-C5 72°; C3-C4-C5-C6 58°; C3-N8-C9-C10 173°; N8-C9-C10-C11 174° | 0.39 |